Geometry (computed, isolated molecules, Å, at the energy minimum)

30
C8H12BN3O5S
H 1.7696 -0.9753 -1.2697
H 0.8023 4.6828 -4.2451
O 1.7965 2.4656 -4.5035
H -1.3938 0.5424 1.5497
C -1.5766 -3.1448 1.1450
H -2.1818 -3.7696 0.4920
H -0.2067 3.4121 -0.9564
S -2.0915 -1.4913 0.7942
O 0.6316 4.2195 -3.4225
H -0.4414 -0.0233 3.7660
H 3.0124 -1.8269 1.5686
N 0.0673 1.6164 0.0217
H -1.7788 -3.3766 2.1857
N 1.2431 -1.2804 1.6318
C 0.2371 2.4280 -1.0220
N 1.4784 0.8148 -2.2492
O 2.4872 -1.2576 1.0013
H 2.0710 1.5597 -4.3193
C 1.3340 0.0095 -1.2045
O -1.8416 -1.2418 -0.5975
C -0.9698 -0.4467 1.7369
C 0.6278 0.4092 -0.0655
C 0.9332 2.0452 -2.1659
O -3.4069 -1.3096 1.3342
C 0.3942 -0.4828 1.0985
B 1.1312 2.9579 -3.4321
H -2.0374 -0.7651 3.5717
H -0.5601 -1.7430 3.4275
H -0.5222 -3.2535 0.9079
C -1.0082 -0.7749 3.2204

Structure: C[C@@H](/C(=N/O)c1cnc(B(O)O)cn1)S(C)(=O)=O

30
C8H12BN3O5S
N 0.5038 -0.6379 -1.3463
N -0.6867 1.6481 -2.4212
H -1.7363 1.7593 -0.6460
C 0.2397 0.9522 -3.1148
C -0.2212 -2.4960 2.1793
H -0.8343 -3.1145 1.5259
H 0.9601 -1.5678 0.6519
H 1.6431 1.3133 -6.1472
C 0.2970 0.4183 3.7230
O -2.2914 -0.5599 2.3267
C 0.8239 -0.1820 -2.5590
H -0.6411 2.9568 -4.2895
C -0.7910 -0.4500 0.6704
C -1.0067 1.2020 -1.2153
H -0.5414 0.9796 3.3248
C 0.2382 -1.2610 1.4141
O 1.6288 0.9383 1.5610
S 1.2902 -0.1808 2.3927
O -0.0317 2.6473 -4.9696
B 0.5894 1.5242 -4.5374
C -0.4184 0.0504 -0.6772
H -3.2073 -0.2836 2.4134
H 1.5730 -0.7355 -3.1083
H -0.8097 -2.2530 3.0569
O 2.3219 -1.0045 2.9509
O 1.5044 0.8783 -5.3033
H -0.0376 -0.4147 4.3330
H 0.6558 -3.0643 2.4788
N -1.9761 -0.1270 1.0400
H 0.9618 1.0643 4.2922

Structure: C[C@@H](/C(=N\O)c1cnc(B(O)O)cn1)S(C)(=O)=O

40
C14H16BN3O5S
H -0.6925 0.2724 -4.8684
S 2.6930 1.2183 -0.5344
C 3.0264 2.8921 -0.6473
H 0.6317 2.0244 2.7235
C -0.4722 -0.9070 -1.7019
C 0.2314 0.1232 1.8912
H 0.6100 0.6192 -2.7647
H 1.3236 -0.4827 4.3443
H 1.8674 4.6875 -0.2671
H 3.9826 3.2553 -0.9826
C -1.3320 1.0713 0.2724
H -0.8890 -0.1021 4.3281
N 0.8362 2.8707 0.0896
H -1.1400 -2.1128 1.0317
H 2.0480 1.0282 2.4801
C 0.9240 0.5310 4.2652
O -0.3949 0.5949 4.7680
N -2.1638 -2.0515 -2.9404
C 1.0900 1.5960 0.0087
C 1.9304 3.6113 -0.2794
H -1.5111 1.4234 -0.7404
O -1.6940 -2.8192 0.6821
C -0.1765 -0.1226 -2.8155
C 0.3105 -0.7092 -0.4592
O -2.8327 -3.8447 -1.0421
H 2.0806 -3.0969 -0.4560
H 1.5268 1.1820 4.8947
H -3.0060 -3.7189 -1.9830
N 1.2369 -1.4961 -0.0587
C 1.0098 1.0036 2.8255
B -1.9910 -2.8651 -0.6329
H -2.4495 -1.4908 -4.8942
H -2.0428 0.2828 0.5136
C -0.8931 -0.3146 -3.9844
C -1.4893 -1.8686 -1.7842
H -1.4746 1.9082 0.9519
C -1.8744 -1.2978 -3.9979
O -0.3706 -0.8551 2.2835
O 1.4311 -2.5662 -0.9245
C 0.0993 0.5259 0.4054

Structure: C[C@@](C(=O)CCO)(/C(=N/O)c1cccnc1B(O)O)c1nccs1

32
C9H8F8N4OS2
F 1.5575 -3.5270 1.2668
N 1.5839 2.7620 -0.5858
N 2.6099 2.8437 0.2027
F -1.1937 3.5353 -1.0463
H 0.5034 -0.3172 3.2436
O 1.7693 -0.4978 0.5257
F -0.2589 -3.9737 2.3329
C 0.2706 -3.2027 1.3780
C -2.1530 1.0351 -2.3955
C -0.8406 2.2898 -0.6388
C 0.6154 -0.8854 0.5488
H 1.8136 -1.4549 2.9202
H -0.2682 1.9584 -2.6539
F -2.0864 0.6368 -3.6673
C 0.4648 2.4172 0.1096
C 0.1161 0.1376 -1.5982
F -1.7970 1.8651 0.2109
F -2.9793 2.0726 -2.3474
F -2.7187 0.0369 -1.6996
N 0.5735 2.2271 1.4055
H 1.1211 0.4949 -1.3976
C 0.7353 -1.3532 3.0069
S 0.2496 -0.9403 -3.0700
C -0.7564 1.3739 -1.8739
H 1.3197 -1.5833 -2.5878
S 2.1312 2.4865 1.7385
H -1.0121 -1.5963 1.7593
C 0.0684 -1.7332 1.6937
N -0.2916 -0.5699 -0.4130
F -0.3280 -3.5362 0.2244
H 0.3737 -1.9856 3.8136
H -1.1931 -1.0161 -0.4057

Structure: C[C@@H](C(=O)N[C@@H](S)[C@@H](C(F)(F)F)C(F)(F)c1nnsn1)C(F)(F)F

32
C9H8F8N4OS2
C -0.3708 -0.0086 -1.7899
C 0.3638 -1.0709 -0.9627
F 1.3186 0.7801 -3.2283
O 0.4973 -2.6497 1.2539
H 1.8229 -2.8629 -1.1021
N -3.3640 2.1701 -1.6168
C 0.5022 1.1567 -2.2489
H -0.7236 -0.4899 -2.7026
H -0.0061 0.9068 2.6183
S 1.7550 -1.7992 -1.9126
N -2.9113 0.5414 -3.1697
F -2.2129 -0.5441 -0.4234
S -4.3672 2.4298 -2.8535
C -2.6565 1.1181 -1.9619
H 1.3178 -1.7568 3.3811
C 0.1188 0.0391 3.2626
N -3.8567 1.1711 -3.7934
C 0.8040 -1.4780 1.3725
F -1.2865 1.3995 -0.1000
F 2.5326 0.9256 1.9771
N 0.7388 -0.5957 0.3399
H -0.3325 -1.8865 -0.7993
H 0.3734 0.3787 4.2637
C 1.1999 -0.8966 2.7249
F -0.2410 2.1660 -2.7168
F 1.2609 1.6511 -1.2635
F 2.9536 0.1073 3.9233
F 3.4851 -0.9996 2.1532
C -1.6188 0.5037 -1.0520
C 2.5501 -0.2158 2.6927
H -0.8286 -0.4931 3.3060
H 1.1817 0.3027 0.4285

Structure: C[C@@H](C(=O)N[C@H](S)[C@H](C(F)(F)F)C(F)(F)c1nnsn1)C(F)(F)F